# Geometry and vibrations of OB(O)[C@@H]1C[C@@H](COc2ccnnc2)N1, C8H12BN3O3 (computed, isolated molecules, Å, at the energy minimum)

Vibrational wavenumbers, cm⁻¹: 27, 41, 52, 82, 101, 128, 151, 220, 233, 260, 312, 371, 396, 465, 477, 513, 531, 534, 613, 639, 670, 689, 757, 760, 804, 844, 856, 880, 896, 933, 956, 968, 979, 985, 998, 1011, 1028, 1059, 1075, 1094, 1105, 1121, 1127, 1186, 1206, 1242, 1248, 1264, 1280, 1300, 1304, 1333, 1347, 1376, 1406, 1417, 1440, 1474, 1480, 1499, 1509, 1611, 1626, 3004, 3011, 3056, 3076, 3082, 3137, 3189, 3194, 3225, 3516, 3723, 3901
Zero-point energy: 564.6 kJ/mol
Entropy at 298.15 K (vibrations below 60 cm^-1 counted as 60): 491.4 J/(mol K)
Rotational constants (GHz): 1.992, 0.205, 0.199

27
C8H12BN3O3
H -0.6672 0.0179 -0.7782
C -3.0655 0.7234 0.4025
N 1.7590 -0.5985 0.3311
H -0.6293 1.7622 -0.4186
H -5.1947 0.8251 0.0907
C 1.8429 0.6130 -1.4112
B 3.4120 -1.5526 -1.3761
O -0.7864 0.5114 1.2256
C 1.9853 -0.9113 -1.1176
C 1.2131 0.7314 -0.0116
H 1.1582 -1.4683 -1.5700
H -2.8150 0.9333 -0.6254
N -4.8094 0.4150 2.0436
H 2.8000 1.1232 -1.4856
H -1.9034 0.0683 3.4835
H 3.1590 -1.9815 -3.2618
H 1.5736 1.5293 0.6371
H 1.2143 0.8986 -2.2520
H 1.1075 -1.2006 0.8203
H 3.8354 -1.2180 0.4270
C -4.4017 0.6628 0.8079
C -2.6025 0.2449 2.6775
O 3.8323 -2.0228 -2.5841
O 4.2839 -1.5899 -0.3450
C -2.1242 0.5028 1.3836
N -3.8849 0.2036 2.9900
C -0.2922 0.7771 -0.0835